Molecules relaxed and distorted: computed positions (Å); atoms in the order of the SMILES, hydrogens last

C[S@](=O)/C(=C\[N+](=O)[O-])C1CC1

50.1 kJ/mol higher:
atom	x (Å)	y (Å)	z (Å)
C1	-1.789	-1.312	0.995
S2	-0.704	-0.117	1.844
O3	-1.574	1.136	1.980
C4	0.387	0.144	0.459
C5	1.527	-0.578	0.250
N6	1.875	-1.697	1.031
O7	1.038	-2.195	1.778
O8	3.011	-2.072	0.867
C9	-0.051	1.266	-0.337
C10	0.729	1.702	-1.630
C11	-0.609	1.009	-1.732
H12	-2.141	-0.849	0.147
H13	-2.589	-1.529	1.667
H14	-1.195	-2.180	0.803
H15	2.237	-0.291	-0.457
H16	-0.437	2.113	0.175
H17	0.846	2.725	-1.815
H18	1.589	1.058	-1.946
H19	-0.642	0.036	-2.074
H20	-1.428	1.598	-2.022

Relaxed:
atom	x (Å)	y (Å)	z (Å)
C1	-1.781	-1.307	1.012
S2	-0.732	-0.117	1.876
O3	-1.533	1.123	1.971
C4	0.399	0.157	0.464
C5	1.514	-0.546	0.244
N6	1.883	-1.702	1.022
O7	1.036	-2.206	1.757
O8	3.029	-2.108	0.893
C9	0.002	1.305	-0.366
C10	0.726	1.679	-1.627
C11	-0.620	1.029	-1.723
H12	-2.163	-0.824	0.116
H13	-2.597	-1.523	1.697
H14	-1.214	-2.205	0.789
H15	2.255	-0.309	-0.501
H16	-0.463	2.100	0.197
H17	0.797	2.733	-1.841
H18	1.582	1.098	-1.931
H19	-0.646	-0.002	-2.046
H20	-1.473	1.628	-2.003

CS(=O)(=O)C(=O)C[SiH3]

45.8 kJ/mol higher:
atom	x (Å)	y (Å)	z (Å)
C1	-1.202	-2.006	1.266
S2	-1.077	-0.784	0.006
O3	-0.267	-1.374	-1.219
O4	-2.363	-0.186	-0.207
C5	0.019	0.480	0.758
O6	0.431	0.302	1.873
C7	0.336	1.601	-0.160
Si8	1.682	1.146	-1.431
H9	-1.838	-2.782	0.844
H10	-1.661	-1.565	2.145
H11	-0.213	-2.392	1.487
H12	0.696	2.434	0.441
H13	-0.561	1.898	-0.706
H14	2.439	2.383	-1.695
H15	1.079	0.656	-2.676
H16	2.577	0.136	-0.839

Relaxed:
atom	x (Å)	y (Å)	z (Å)
C1	-1.202	-2.006	1.266
S2	-1.077	-0.784	0.006
O3	-0.340	-1.319	-1.107
O4	-2.363	-0.186	-0.207
C5	0.019	0.480	0.758
O6	0.431	0.302	1.873
C7	0.336	1.601	-0.160
Si8	1.682	1.146	-1.431
H9	-1.838	-2.782	0.844
H10	-1.661	-1.565	2.145
H11	-0.213	-2.392	1.487
H12	0.696	2.434	0.441
H13	-0.561	1.898	-0.706
H14	2.439	2.383	-1.695
H15	1.079	0.656	-2.676
H16	2.577	0.136	-0.839